## Conformers, computed (gas phase, atoms numbered as in the SMILES, hydrogens last, from a machine-learned potential, ±0.4 kJ/mol)

### CCc1nc[nH]c1OC[C@H]1CCC[C@H](/C=N/c2csnn2)N1

| conformer | shape | ΔE (kJ/mol) |
| --- | --- | --- |
| 1 | C1-C2-C3-N4 -59°; N6-C7-O8-C9 -104°; C7-O8-C9-C10 62°; O8-C9-C10-C11 150°; C13-C14-C15-N16 -8°; C9 on C10 equatorial; C15 on C14 axial; hydrogen bond N6-H···N21 2.24 Å | 0.00 |
| 2 | C1-C2-C3-N4 64°; N6-C7-O8-C9 -90°; C7-O8-C9-C10 -96°; O8-C9-C10-C11 177°; C13-C14-C15-N16 2°; C9 on C10 equatorial; C15 on C14 axial | 5.10 |
| 3 | C1-C2-C3-N4 -62°; N6-C7-O8-C9 -87°; C7-O8-C9-C10 -179°; O8-C9-C10-C11 -179°; C13-C14-C15-N16 13°; C9 on C10 equatorial; C15 on C14 axial | 12.19 |
| 4 | C1-C2-C3-N4 -63°; N6-C7-O8-C9 -93°; C7-O8-C9-C10 -173°; O8-C9-C10-C11 60°; C13-C14-C15-N16 15°; C9 on C10 equatorial; C15 on C14 axial | 18.18 |
| 5 | C1-C2-C3-N4 -62°; N6-C7-O8-C9 -97°; C7-O8-C9-C10 -173°; O8-C9-C10-C11 62°; C13-C14-C15-N16 2°; C9 on C10 axial; C15 on C14 equatorial | 22.74 |

### CCc1nc[nH]c1OC[C@H]1CCC[C@@H](/C=N/c2csnn2)N1

| conformer | shape | ΔE (kJ/mol) |
| --- | --- | --- |
| 1 | C1-C2-C3-N4 65°; N6-C7-O8-C9 -94°; C7-O8-C9-C10 173°; O8-C9-C10-C11 -180°; C13-C14-C15-N16 -113°; C9 on C10 equatorial; C15 on C14 equatorial | 0.00 |
| 2 | C1-C2-C3-N4 -62°; N6-C7-O8-C9 105°; C7-O8-C9-C10 165°; O8-C9-C10-C11 177°; C13-C14-C15-N16 -114°; C9 on C10 equatorial; C15 on C14 equatorial | 0.04 |
| 3 | C1-C2-C3-N4 -61°; N6-C7-O8-C9 -96°; C7-O8-C9-C10 -174°; O8-C9-C10-C11 67°; C13-C14-C15-N16 -119°; C9 on C10 equatorial; C15 on C14 equatorial | 8.43 |
| 4 | C1-C2-C3-N4 72°; N6-C7-O8-C9 -144°; C7-O8-C9-C10 158°; O8-C9-C10-C11 63°; C13-C14-C15-N16 -116°; C9 on C10 equatorial; C15 on C14 equatorial | 11.30 |
| 5 | C1-C2-C3-N4 -62°; N6-C7-O8-C9 -100°; C7-O8-C9-C10 -165°; O8-C9-C10-C11 60°; C13-C14-C15-N16 -3°; C9 on C10 equatorial; C15 on C14 equatorial | 11.97 |